# Heats of reaction, calculated (gas phase, 298.15 K, ±3 kJ/mol)

reaction: type; reaction enthalpy (kJ/mol); ΔG (kJ/mol)
CC(=O)NC1CC(c2ccccc2)C(=O)O1 + ClCl = CC(=O)NC1CC(c2ccc(Cl)cc2)C(=O)O1 + Cl: chlorination of the aromatic ring; -120.8; -118.0
CC(=O)NC1CC(c2ccccc2)C(=O)O1 + O[N+](=O)[O-] = CC(=O)NC1CC(c2ccc([N+](=O)[O-])cc2)C(=O)O1 + O: nitration of the aromatic ring with nitric acid; -126.1; -119.4
CC(=O)NC1CC(c2ccccc2)C(=O)O1 + C = CC + O=CNC1CC(c2ccccc2)C(=O)O1: exchange of groups with methane; 41.6; 38.8
CC(=O)NC1CC(c2ccccc2)C(=O)O1 + ClCl = CC(=O)NC1CC(Cl)(c2ccccc2)C(=O)O1 + Cl: chlorination of a saturated carbon; -108.9; -104.4
CC(=O)NC1CC(c2ccccc2)C(=O)O1 + ClCl = CC(=O)NC1OC(=O)C(c2ccccc2)C1Cl + Cl: chlorination of a saturated carbon; -117.8; -114.5
CC(=O)NC1CC(c2ccccc2)C(=O)O1 + O[N+](=O)[O-] = CC(=O)NC1CC(c2ccccc2[N+](=O)[O-])C(=O)O1 + O: nitration of the aromatic ring with nitric acid; -121.2; -110.9
CC(=O)NC1CC(c2ccccc2)C(=O)O1 + O = CC(=O)O + NC1CC(c2ccccc2)C(=O)O1: hydrolysis of the C(=O)-N bond; 4.4; -2.5
CC(=O)NC1CC(c2ccccc2)C(=O)O1 + ClCl = CC(=O)NC1CC(c2ccccc2Cl)C(=O)O1 + Cl: chlorination of the aromatic ring; -121.9; -117.9
CC(=O)NC1CC(c2ccccc2)OC1=O + O = CC(=O)O + NC1CC(c2ccccc2)OC1=O: hydrolysis of the C(=O)-N bond; 24.2; 17.0
CC(=O)NC1CC(c2ccccc2)OC1=O + O[N+](=O)[O-] = CC(=O)NC1CC(c2ccccc2[N+](=O)[O-])OC1=O + O: nitration of the aromatic ring with nitric acid; -115.1; -106.5
CC(=O)NC1CC(c2ccccc2)OC1=O + ClCl = CC(=O)NC1CC(Cl)(c2ccccc2)OC1=O + Cl: chlorination of a saturated carbon; -126.7; -123.1
CC(=O)NC1CC(c2ccccc2)OC1=O + ClCl = CC(=O)NC1CC(c2ccccc2Cl)OC1=O + Cl: chlorination of the aromatic ring; -122.9; -119.1
CC(=O)NC1CC(c2ccccc2)OC1=O + ClCl = CC(=O)NC1(Cl)CC(c2ccccc2)OC1=O + Cl: chlorination of a saturated carbon; -121.8; -117.9
CC(=O)NC1CC(c2ccccc2)OC1=O + C = CC + O=CNC1CC(c2ccccc2)OC1=O: exchange of groups with methane; 38.6; 37.4
CC(=O)NC1CC(c2ccccc2)OC1=O + ClCl = CC(=O)NC1CC(c2ccc(Cl)cc2)OC1=O + Cl: chlorination of the aromatic ring; -121.7; -118.9
CC(=O)NC1CC(c2ccccc2)OC1=O + O[N+](=O)[O-] = CC(=O)NC1CC(c2cccc([N+](=O)[O-])c2)OC1=O + O: nitration of the aromatic ring with nitric acid; -124.4; -117.2
CC(=O)OC1CC(C#N)OC1=O + O = CC(=O)O + N#CC1CC(O)C(=O)O1: hydrolysis of the C(=O)-O bond; 2.9; -5.1
CC(=O)OC1CC(C#N)OC1=O + ClCl = N#CC1CC(OC(=O)CCl)C(=O)O1 + Cl: chlorination of a saturated carbon; -91.5; -87.5
CC(=O)OC1CC(C#N)OC1=O + O = CC(=O)OC1CC(C(N)=O)OC1=O: addition of water to the C≡N bond; -104.5; -54.6
CC(=O)OC1CC(C#N)OC1=O + ClCl = CC(=O)OC1C(=O)OC(C#N)C1Cl + Cl: chlorination of a saturated carbon; -106.9; -105.6
CC(=O)OC1CC(C#N)OC1=O + C = C#N + CC(=O)OC1CC(C)OC1=O: exchange of groups with methane; 0.5; -3.4
CC(=O)OC1CC(C#N)OC1=O + C = CC + N#CC1CC(OC=O)C(=O)O1: exchange of groups with methane; 46.8; 45.9
CC(=O)OC1CC(C(=O)O)C(=O)O1 + O = CC(=O)O + O=C(O)C1CC(O)OC1=O: hydrolysis of the C(=O)-O bond; -3.2; -8.7
CC(=O)OC1CC(C(=O)O)C(=O)O1 = CC(=O)OC1CCC(=O)O1 + O=C=O: loss of carbon dioxide; -34.0; -81.5
CC(=O)OC1CC(C(=O)O)C(=O)O1 + ClCl = CC(=O)OC1CC(Cl)(C(=O)O)C(=O)O1 + Cl: chlorination of a saturated carbon; -86.4; -85.4
CC(=O)OC1CC(C(=O)O)C(=O)O1 + CN = CNC(=O)C1CC(OC(C)=O)OC1=O + O: condensation of the acid with methylamine; -41.7; -40.0
CC(=O)OC1CC(C(=O)O)C(=O)O1 + CO = COC(=O)C1CC(OC(C)=O)OC1=O + O: esterification with methanol; -20.7; -17.5
CC(=O)OC1CC(C(=O)O)C(=O)O1 + C = CC + O=COC1CC(C(=O)O)C(=O)O1: exchange of groups with methane; 48.3; 48.9
CC(=O)OC1CC(C(=O)O)C(=O)O1 + ClCl = CC(=O)OC1OC(=O)C(C(=O)O)C1Cl + Cl: chlorination of a saturated carbon; -102.3; -102.2
CC(=O)OC1CC(C(C)(C)C)C(=O)O1 + O = CC(=O)O + CC(C)(C)C1CC(O)OC1=O: hydrolysis of the C(=O)-O bond; 0.0; -6.4
CC(=O)OC1CC(C(C)(C)C)C(=O)O1 + C = CC(=O)OC1CC(C)C(=O)O1 + CC(C)C: exchange of groups with methane; 17.8; 7.0
CC(=O)OC1CC(C(C)(C)C)C(=O)O1 + C = CC + CC(=O)OC1CC(C(C)C)C(=O)O1: exchange of groups with methane; 20.2; 12.8
CC(=O)OC1CC(C(C)(C)C)C(=O)O1 + ClCl = CC(=O)OC1(Cl)CC(C(C)(C)C)C(=O)O1 + Cl: chlorination of a saturated carbon; -114.7; -110.9
CC(=O)OC1CC(C(C)(C)C)C(=O)O1 + ClCl = CC(=O)OC1OC(=O)C(C(C)(C)C)C1Cl + Cl: chlorination of a saturated carbon; -108.4; -105.4
CC(=O)OC1CC(C(C)C)OC1=O + C = CC + CC(C)C1CC(OC=O)C(=O)O1: exchange of groups with methane; 43.5; 42.0
CC(=O)OC1CC(C(C)C)OC1=O + ClCl = CC(=O)OC1C(=O)OC(C(C)C)C1Cl + Cl: chlorination of a saturated carbon; -115.4; -111.3
CC(=O)OC1CC(C(C)C)OC1=O + ClCl = CC(=O)OC1CC(C(C)CCl)OC1=O + Cl: chlorination of a saturated carbon; -116.7; -114.2
CC(=O)OC1CC(C(C)C)OC1=O + O = CC(=O)O + CC(C)C1CC(O)C(=O)O1: hydrolysis of the C(=O)-O bond; 1.9; -4.2
CC(=O)OC1CC(C(F)(F)F)C(=O)O1 + ClCl = CC(=O)OC1CC(Cl)(C(F)(F)F)C(=O)O1 + Cl: chlorination of a saturated carbon; -92.6; -90.9
CC(=O)OC1CC(C(F)(F)F)C(=O)O1 + ClCl = CC(=O)OC1(Cl)CC(C(F)(F)F)C(=O)O1 + Cl: chlorination of a saturated carbon; -112.0; -109.8
CC(=O)OC1CC(C(F)(F)F)C(=O)O1 + O = CC(=O)O + O=C1OC(O)CC1C(F)(F)F: hydrolysis of the C(=O)-O bond; -4.5; -12.9
CC(=O)OC1CC(C(F)(F)F)C(=O)O1 + C = CC + O=COC1CC(C(F)(F)F)C(=O)O1: exchange of groups with methane; 44.7; 41.3
CC(=O)OC1CC(C(F)(F)F)C(=O)O1 + C = CC(=O)OC1CC(C)C(=O)O1 + FC(F)F: exchange of groups with methane; 13.1; 2.8
CC(=O)OC1CC(C(N)=O)C(=O)O1 + ClCl = CC(=O)OC1CC(Cl)(C(N)=O)C(=O)O1 + Cl: chlorination of a saturated carbon; -99.1; -94.0
CC(=O)OC1CC(C(N)=O)C(=O)O1 + O = CC(=O)O + NC(=O)C1CC(O)OC1=O: hydrolysis of the C(=O)-O bond; -5.5; -9.3
CC(=O)OC1CC(C(N)=O)C(=O)O1 + ClCl = CC(=O)OC1(Cl)CC(C(N)=O)C(=O)O1 + Cl: chlorination of a saturated carbon; -111.7; -105.2
CC(=O)OC1CC(C(N)=O)C(=O)O1 + C = CC + NC(=O)C1CC(OC=O)OC1=O: exchange of groups with methane; 47.6; 45.8
CC(=O)OC1CC(C(N)=O)C(=O)O1 + O = CC(=O)OC1CC(C(=O)O)C(=O)O1 + N: hydrolysis of the C(=O)-N bond; 20.0; 21.0
CC(=O)OC1CC(C(N)=O)OC1=O + ClCl = NC(=O)C1CC(OC(=O)CCl)C(=O)O1 + Cl: chlorination of a saturated carbon; -91.8; -91.9
CC(=O)OC1CC(C(N)=O)OC1=O + O = CC(=O)O + NC(=O)C1CC(O)C(=O)O1: hydrolysis of the C(=O)-O bond; 4.5; -5.9
CC(=O)OC1CC(C(N)=O)OC1=O + O = CC(=O)OC1CC(C(=O)O)OC1=O + N: hydrolysis of the C(=O)-N bond; 22.8; 18.5
CC(=O)OC1CC(C(N)=O)OC1=O + C = CC(=O)OC1CC(C)OC1=O + NC=O: exchange of groups with methane; 28.8; 13.9
CC(=O)OC1CC(C(N)=O)OC1=O + ClCl = CC(=O)OC1CC(Cl)(C(N)=O)OC1=O + Cl: chlorination of a saturated carbon; -117.0; -118.3
CC(=O)OC1CC(C)C(=O)O1 + C = CC + CC1CC(OC=O)OC1=O: exchange of groups with methane; 44.2; 43.1
CC(=O)OC1CC(C)C(=O)O1 + O = CC(=O)O + CC1CC(O)OC1=O: hydrolysis of the C(=O)-O bond; -0.5; -5.8
CC(=O)OC1CC(C)C(=O)O1 + ClCl = CC(=O)OC1CC(C)(Cl)C(=O)O1 + Cl: chlorination of a saturated carbon; -112.3; -108.7
CC(=O)OC1CC(C)C(=O)O1 + ClCl = CC(=O)OC1OC(=O)C(C)C1Cl + Cl: chlorination of a saturated carbon; -113.4; -110.4
CC(=O)OC1CC(C2CC2)C(=O)O1 + C = CC + O=COC1CC(C2CC2)C(=O)O1: exchange of groups with methane; 44.2; 42.6
CC(=O)OC1CC(C2CC2)C(=O)O1 + [H][H] = CC(=O)OC1CC(C(C)C)C(=O)O1: opening of the three-membered ring with hydrogen; -158.7; -124.9
CC(=O)OC1CC(C2CC2)C(=O)O1 + ClCl = CC(=O)OC1CC(C2CC2Cl)C(=O)O1 + Cl: chlorination of a saturated carbon; -113.6; -110.3
CC(=O)OC1CC(C2CC2)C(=O)O1 + [H][H] = CCCC1CC(OC(C)=O)OC1=O: opening of the three-membered ring with hydrogen; -153.5; -121.1
CC(=O)OC1CC(C2CC2)C(=O)O1 + ClCl = CC(=O)OC1OC(=O)C(C2CC2)C1Cl + Cl: chlorination of a saturated carbon; -113.6; -110.7
CC(=O)OC1CC(C2CC2)C(=O)O1 + O = CC(=O)O + O=C1OC(O)CC1C1CC1: hydrolysis of the C(=O)-O bond; -0.4; -6.8
CC(=O)OC1CC(C=O)C(=O)O1 + CN = CN=CC1CC(OC(C)=O)OC1=O + O: imine formation with methylamine; -27.2; -20.9
CC(=O)OC1CC(C=O)C(=O)O1 + C = CC + O=COC1CC(C=O)C(=O)O1: exchange of groups with methane; 44.9; 43.4
CC(=O)OC1CC(C=O)C(=O)O1 + ClCl = CC(=O)OC1(Cl)CC(C=O)C(=O)O1 + Cl: chlorination of a saturated carbon; -112.1; -106.2
CC(=O)OC1CC(C=O)C(=O)O1 + NO = CC(=O)OC1CC(C=NO)C(=O)O1 + O: oxime formation; -53.6; -46.6
CC(=O)OC1CC(C=O)C(=O)O1 + ClCl = O=CC1CC(OC(=O)CCl)OC1=O + Cl: chlorination of a saturated carbon; -92.0; -87.5
CC(=O)OC1CC(C=O)C(=O)O1 + O = CC(=O)O + O=CC1CC(O)OC1=O: hydrolysis of the C(=O)-O bond; -2.5; -4.9
CC(=O)OC1CC(C=O)C(=O)O1 + OO = CC(=O)OC1CC(C(=O)O)C(=O)O1 + O: oxidation of the C(=O)-H group with hydrogen peroxide; -367.1; -358.4
CC(=O)OC1CC(C=O)C(=O)O1 + CO = COC(O)C1CC(OC(C)=O)OC1=O: addition of methanol to the carbonyl group; -66.4; -9.5